## Electron affinities of radicals (computed, gas phase, 298.15 K, ±2 kJ/mol)

radical,anion,electron affinity (kJ/mol)
O=S(=O)([N]CS)c1cccc(S)c1,O=S(=O)([N-]CS)c1cccc(S)c1,349
O=S(=O)(NC[S])c1cccc(S)c1,O=S(=O)(NC[S-])c1cccc(S)c1,303
O=S(=O)(NCS)c1cccc([S])c1,O=S(=O)(NCS)c1cccc([S-])c1,289
[C]#CCC(C#C)=NC,[C-]#CCC(C#C)=NC,298
[C]#CC(CC#C)=NC,[C-]#CC(CC#C)=NC,350
COc1cc(C[NH])on1,COc1cc(C[NH-])on1,124
NC1(NO)CC1(C(=O)c1nc(CC[O])n[nH]1)S(N)(=O)=O,NC1(NO)CC1(C(=O)c1nc(CC[O-])n[nH]1)S(N)(=O)=O,324
NC1(NO)CC1(C(=O)C1=NC(CCO)=N[N]1)S(N)(=O)=O,NC1(NO)CC1(C(=O)c1nc(CCO)n[n-]1)S(N)(=O)=O,427
[NH]S(=O)(=O)C1(C(=O)c2nc(CCO)n[nH]2)CC1(N)NO,[NH-]S(=O)(=O)C1(C(=O)c2nc(CCO)n[nH]2)CC1(N)NO,405